**Calculated geometry (gas phase, Å, at the energy minimum)**

O/N=C\c1cccc(Oc2ncncn2)c1, C10H8N4O2:

Rotational constants (GHz): 0.985, 0.308, 0.265

24
C10H8N4O2
H -2.201 -1.352 -1.222
C 0.551 -1.526 1.520
C 0.015 -0.294 1.125
H 1.893 -2.737 2.716
H -1.476 4.417 -2.722
C -0.993 1.629 -1.216
H 1.316 1.489 -3.436
C 0.478 1.873 -2.869
H 0.344 0.629 1.567
N 0.033 1.106 -1.876
H -1.258 -3.557 -0.529
C -1.436 -1.422 -0.462
C -1.037 3.458 -2.478
C 0.078 -2.694 0.907
O -1.529 0.955 -0.195
N -0.006 3.058 -3.226
N -1.579 2.799 -1.463
N 2.243 -0.892 3.275
O 1.885 0.442 3.076
H 0.487 -3.649 1.208
H 2.463 0.897 3.693
C -0.905 -2.645 -0.071
C 1.591 -1.712 2.536
C -0.957 -0.273 0.142

C[C@H](CO)c1ccncc1, C8H11NO:

Rotational constants (GHz): 2.283, 0.922, 0.836

21
C8H11NO
C -0.409 -0.055 0.161
C -1.290 1.910 1.231
C 0.739 -0.915 -0.305
O 0.729 0.090 -2.543
H 2.322 -0.846 -1.758
C 1.519 -0.201 -1.407
H 1.130 -1.802 1.634
H -3.789 0.169 0.131
C -1.730 -0.402 -0.101
H 0.801 1.484 1.082
H 0.017 0.674 -2.268
C 1.674 -1.295 0.840
H 2.461 -1.960 0.485
H 1.974 0.709 -1.001
H -1.139 2.839 1.765
C -2.758 0.432 0.328
H -1.961 -1.316 -0.632
N -2.560 1.576 0.986
H 2.150 -0.413 1.270
C -0.198 1.144 0.845
H 0.318 -1.823 -0.742

CC(=O)/C(=C/C1COC1)c1ccc2nccc(C)c2c1, C17H17NO2:

Rotational constants (GHz): 0.513, 0.207, 0.169

37
C17H17NO2
C 0.824 0.746 -0.603
O -0.238 2.879 1.094
H -1.581 -0.128 3.072
H -3.440 -1.938 2.375
H -0.777 -2.338 3.851
C -1.308 -0.290 -1.035
C -0.742 2.004 1.770
H -2.335 2.039 3.224
H 4.380 1.849 -2.139
C -0.825 0.597 1.259
H 3.060 2.543 -1.192
C 0.319 -0.152 -2.817
O -2.130 -3.533 2.772
C -0.889 -2.809 2.871
H -1.183 3.390 3.308
H -0.029 -3.443 2.665
C 1.218 0.502 -1.938
H 3.704 0.897 -4.201
C -1.255 -0.387 2.071
C -0.953 -0.537 -2.335
H -3.077 -2.982 0.973
N 0.612 -0.423 -4.122
C -1.287 2.322 3.144
H -0.819 -2.057 0.806
C -1.306 -1.835 1.751
C 1.793 -0.046 -4.552
C -0.412 0.351 -0.142
H -2.290 -0.573 -0.678
H -0.735 1.784 3.914
C 2.489 0.901 -2.446
C -2.673 -2.541 1.883
C 3.480 1.614 -1.577
C 2.758 0.615 -3.759
H 2.017 -0.264 -5.590
H -1.629 -1.019 -3.027
H 3.760 1.003 -0.719
H 1.500 1.257 0.066

C=C[C@H](CC)OC(=O)Cc1ccc(F)cc1, C13H15FO2:

Rotational constants (GHz): 1.031, 0.278, 0.257

31
C13H15FO2
H -0.542 -3.107 0.471
H 0.304 -0.056 -2.697
H 3.708 0.182 -4.100
H 1.065 -2.436 0.826
H 0.318 1.023 3.974
H 3.154 0.652 -1.765
C 2.691 0.116 -3.743
C 0.250 -0.483 2.423
C -1.945 -1.230 1.800
C -0.299 0.387 3.357
C 0.986 0.343 -1.948
O 0.983 -0.560 -0.812
H -3.583 -0.301 2.863
H 0.577 2.387 -2.317
C -2.514 -0.365 2.727
H 1.219 2.069 -0.714
O -0.834 -1.648 -1.602
H -2.585 -1.851 1.187
C -0.899 1.690 -0.903
H 1.324 -0.524 2.298
C -1.675 0.429 3.488
C -0.004 -1.468 -0.748
F -2.215 1.267 4.388
C 2.383 0.375 -2.475
H -0.962 1.069 -0.010
C 0.034 -2.192 0.578
H 1.928 -0.167 -4.456
C 0.515 1.706 -1.466
H -1.212 2.696 -0.628
H -1.606 1.300 -1.634
C -0.562 -1.300 1.639